Bonds broken and formed (calculated, isolated molecules, 298.15 K, bond dissociation enthalpies in kcal/mol, from a machine-learned potential, ±0.6 kcal/mol)

CC(=O)CC1COC(=O)C1C(N)=O + hydrogen peroxide (OO) -> CC(=O)CC1COC(=O)C1C(=O)O + hydroxylamine (NO)
Broken: C-N in CC(=O)CC1COC(=O)C1C(N)=O 105.9, O-O in hydrogen peroxide (OO) 50.1
Formed: C-O in CC(=O)CC1COC(=O)C1C(=O)O 113.0, N-O in hydroxylamine (NO) 63.6
ΔH = 156.0 - 176.6 = -20.6 kcal/mol

NCOC(=O)c1cccc(C(F)(F)F)c1 + chlorine (ClCl) -> hydrogen chloride (Cl) + NCOC(=O)c1ccc(Cl)c(C(F)(F)F)c1
Broken: H-C in NCOC(=O)c1cccc(C(F)(F)F)c1 114.3, Cl-Cl in chlorine (ClCl) 57.8
Formed: H-Cl in hydrogen chloride (Cl) 103.0, C-Cl in NCOC(=O)c1ccc(Cl)c(C(F)(F)F)c1 95.2
ΔH = 172.1 - 198.2 = -26.1 kcal/mol